**Bond dissociation enthalpies of NCCOC(=O)c1cccc(C(N)=O)c1 (calculated, isolated molecules, 298.15 K, machine-learned potential, ±0.6 kcal/mol)**

bond	radicals formed	bond dissociation enthalpy (kcal/mol)
C-C	[CH2]N + [CH2]OC(=O)c1cccc(C(N)=O)c1	83.2
C-N	amino radical ([NH2]) + [CH2]COC(=O)c1cccc(C(N)=O)c1	87.1
C-O	[CH2]CN + NC(=O)c1cccc(C([O])=O)c1	91.1
C-H	N[CH]COC(=O)c1cccc(C(N)=O)c1 + hydrogen atom ([H])	91.4
C-N	NCCOC(=O)c1cccc([C]=O)c1 + amino radical ([NH2])	98.6
C-H	NC[CH]OC(=O)c1cccc(C(N)=O)c1 + hydrogen atom ([H])	98.9
N-H	[NH]CCOC(=O)c1cccc(C(N)=O)c1 + hydrogen atom ([H])	100.7
C-O	NCC[O] + NC(=O)c1cccc([C]=O)c1	100.8
C-C	NCCOC(=O)c1c[c]ccc1 + N[C]=O	100.9
C-C	NCCO[C]=O + NC(=O)c1c[c]ccc1	107.8
N-H	[NH]C(=O)c1cccc(C(=O)OCCN)c1 + hydrogen atom ([H])	111.3
C-H	NCCOC(=O)c1cc[c]c(C(N)=O)c1 + hydrogen atom ([H])	111.5
C-H	NCCOC(=O)c1[c]c(C(N)=O)ccc1 + hydrogen atom ([H])	111.9
C-H	NCCOC(=O)c1c[c]cc(C(N)=O)c1 + hydrogen atom ([H])	113.1
C-H	NCCOC(=O)c1[c]ccc(C(N)=O)c1 + hydrogen atom ([H])	113.6